Bonds broken and formed (calculated, gas phase, 298.15 K, bond dissociation enthalpies in kcal/mol, ±0.5 kcal/mol)

C=CN1CCOCC1 + chlorine, ClCl → vinyl chloride, C=CCl + ClN1CCOCC1
Broken: C-N in C=CN1CCOCC1 96.4, Cl-Cl in chlorine, ClCl 57.8
Formed: C-Cl in vinyl chloride, C=CCl 94.6, N-Cl in ClN1CCOCC1 58.5
ΔH = 154.2 - 153.1 = 1.1 kcal/mol